## Reaction thermochemistry, computed (gas phase, 298.15 K, ±0.03 eV)

reaction: type; ΔH (eV); Gibbs energy of reaction (eV)
- OCC(C1CCC1)C1CO1 = C=C(C1CCC1)C1CO1 + O: reverse of the addition of water to the C=C bond; 0.357; -0.153
- C1=CCC(C2CCC2)(C2CO2)CC1 = C=C(C1CCC1)C1CO1 + C=CC=C: reverse of the Diels-Alder reaction with 1,3-butadiene; 1.660; 0.975
- C=C(C(O)CO)C1CCC1 = C=C(C1CCC1)C1CO1 + O: reverse of the opening of the epoxide with water; 0.917; 0.433
- CC(Cl)(C1CCC1)C1CO1 = C=C(C1CCC1)C1CO1 + Cl: reverse of the addition of hydrogen chloride to the C=C bond; 0.739; 0.247
- C=C(C(O)CO)P(C)C = C=C(C1CO1)P(C)C + O: reverse of the opening of the epoxide with water; 0.957; 0.465
- CP(C)C(C)(Br)C1CO1 = C=C(C1CO1)P(C)C + Br: reverse of the addition of hydrogen bromide to the C=C bond; 0.784; 0.279
- CC(C1CO1)P(C)C = C=C(C1CO1)P(C)C + [H][H]: reverse of the hydrogenation of the C=C bond; 1.280; 0.898
- CP(C)C(C)(Cl)C1CO1 = C=C(C1CO1)P(C)C + Cl: reverse of the addition of hydrogen chloride to the C=C bond; 0.683; 0.188
- C=C(C1CO1)S(=O)(=O)CCl + Cl = C=C(C1CO1)S(C)(=O)=O + ClCl: reverse of the chlorination of a saturated carbon; 1.008; 0.978
- CS(=O)(=O)C(Br)(CBr)C1CO1 = C=C(C1CO1)S(C)(=O)=O + BrBr: reverse of the addition of bromine to the C=C bond; 1.089; 0.569
- CS(=O)(=O)C(CCl)C1CO1 = C=C(C1CO1)S(C)(=O)=O + Cl: reverse of the addition of hydrogen chloride to the C=C bond; 0.678; 0.211
- C=CS(C)(=O)=O + CC1CO1 = C=C(C1CO1)S(C)(=O)=O + C: reverse of the exchange of groups with methane; -0.210; -0.120
- O=[N+]([O-])C(CCl)C1CO1 = C=C(C1CO1)[N+](=O)[O-] + Cl: reverse of the addition of hydrogen chloride to the C=C bond; 0.573; 0.130
- O=[N+]([O-])C(Br)(CBr)C1CO1 = C=C(C1CO1)[N+](=O)[O-] + BrBr: reverse of the addition of bromine to the C=C bond; 0.872; 0.363
- O=[N+]([O-])C1(C2CO2)CC=CCC1 = C=C(C1CO1)[N+](=O)[O-] + C=CC=C: reverse of the Diels-Alder reaction with 1,3-butadiene; 1.823; 1.174
- CC(Br)(C1CO1)[N+](=O)[O-] = C=C(C1CO1)[N+](=O)[O-] + Br: reverse of the addition of hydrogen bromide to the C=C bond; 0.611; 0.137
- CC(Br)(CC#N)C1CO1 = C=C(CC#N)C1CO1 + Br: reverse of the addition of hydrogen bromide to the C=C bond; 0.784; 0.289
- CC(CC#N)C1CO1 = C=C(CC#N)C1CO1 + [H][H]: reverse of the hydrogenation of the C=C bond; 1.352; 0.966
- N#CCC(Br)(CBr)C1CO1 = C=C(CC#N)C1CO1 + BrBr: reverse of the addition of bromine to the C=C bond; 1.136; 0.618
- C=CC1CO1 + CCC#N = C=C(CC#N)C1CO1 + C: reverse of the exchange of groups with methane; -0.161; -0.080
- C=C(CC(=O)O)C1(Cl)CO1 + Cl = C=C(CC(=O)O)C1CO1 + ClCl: reverse of the chlorination of a saturated carbon; 1.367; 1.315
- C=C(C1CO1)C(Cl)C(=O)O + Cl = C=C(CC(=O)O)C1CO1 + ClCl: reverse of the chlorination of a saturated carbon; 1.054; 1.024
- O=C(O)CC(CBr)C1CO1 = C=C(CC(=O)O)C1CO1 + Br: reverse of the addition of hydrogen bromide to the C=C bond; 0.730; 0.253
- C=CCC(=O)O + CC1CO1 = C=C(CC(=O)O)C1CO1 + C: reverse of the exchange of groups with methane; -0.228; -0.123